Conformers (calculated, isolated molecules, atoms numbered as in the SMILES, hydrogens last, ±0.4 kJ/mol):

CS(=O)(=O)[C@H]1CC[C@H]2CCC[C@@](O)(NS(=O)(=O)C3CCC3)[C@@H]2C1:

conformer,shape,energy above the lowest (kJ/mol)
1,C1-S2-C5-C6 163°; C11-C12-O13-H39 58°; C11-C12-N14-S15 -75°; C12-N14-S15-O16 2°; N14-S15-C18-C19 -51°; S2 on C5 axial; C9 on C8 equatorial; C12 on C22 equatorial; C7 on C8 equatorial; O13 on C12 axial; N14 on C12 equatorial; C23 on C22 equatorial; hydrogen bond O13-H···O16 1.99 Å,0.0
2,C1-S2-C5-C6 70°; C11-C12-O13-H39 158°; C11-C12-N14-S15 -154°; C12-N14-S15-O16 0°; N14-S15-C18-C19 -170°; S2 on C5 axial; C9 on C8 equatorial; C12 on C22 equatorial; C7 on C8 equatorial; O13 on C12 axial; N14 on C12 equatorial; C23 on C22 equatorial; hydrogen bond O13-H···O16 1.94 Å,5.0
3,C1-S2-C5-C6 174°; C11-C12-O13-H39 47°; C11-C12-N14-S15 72°; C12-N14-S15-O16 111°; N14-S15-C18-C19 171°; S2 on C5 axial; C9 on C8 equatorial; C12 on C22 equatorial; C7 on C8 equatorial; O13 on C12 axial; N14 on C12 equatorial; C23 on C22 equatorial,11.3
4,C1-S2-C5-C6 -42°; C11-C12-O13-H39 62°; C11-C12-N14-S15 -74°; C12-N14-S15-O16 0°; N14-S15-C18-C19 -50°; S2 on C5 axial; C9 on C8 equatorial; C12 on C22 equatorial; C7 on C8 equatorial; O13 on C12 axial; N14 on C12 equatorial; C23 on C22 equatorial; hydrogen bond O13-H···O16 1.97 Å,11.3
5,C1-S2-C5-C6 72°; C11-C12-O13-H39 58°; C11-C12-N14-S15 45°; C12-N14-S15-O16 -50°; N14-S15-C18-C19 -88°; S2 on C5 axial; C9 on C8 equatorial; C12 on C22 equatorial; C7 on C8 equatorial; O13 on C12 axial; N14 on C12 equatorial; C23 on C22 equatorial,11.5

CC(=O)C/C(O)=N/O:

conformer,shape,energy above the lowest (kJ/mol)
1,C1-C2-C4-C5 37°; C2-C4-C5-O6 66°; C4-C5-O6-H14 -180°; C5-N7-O8-H15 178°; hydrogen bond O6-H···O8 1.96 Å,0.0
2,C1-C2-C4-C5 -168°; C2-C4-C5-O6 72°; C4-C5-O6-H14 -176°; C5-N7-O8-H15 -178°; hydrogen bond O6-H···O8 1.97 Å,3.1
3,C1-C2-C4-C5 61°; C2-C4-C5-O6 -168°; C4-C5-O6-H14 -177°; C5-N7-O8-H15 -177°; hydrogen bond O6-H···O8 1.96 Å,5.4
4,C1-C2-C4-C5 -140°; C2-C4-C5-O6 -47°; C4-C5-O6-H14 19°; C5-N7-O8-H15 -180°; hydrogen bond O6-H···O3 1.86 Å,12.5

15
CC(=O)C/C(O)=N/O conformer 1, 0.0 kJ/mol
C 0.5978 -1.1573 1.4104
C 0.5874 0.3407 1.5439
O 0.6907 0.9030 2.6080
C 0.4805 1.1517 0.2555
C -0.4081 0.5359 -0.7628
O -1.7042 0.4708 -0.4222
N 0.0768 0.0913 -1.8602
O -0.9817 -0.4637 -2.6261
H -0.3996 -1.4955 1.1266
H 0.8792 -1.6072 2.3566
H 1.2787 -1.4656 0.6174
H 1.4803 1.2276 -0.1726
H 0.1303 2.1484 0.5158
H -2.1700 0.0507 -1.1582
H -0.5381 -0.7306 -3.4322

15
CC(=O)C/C(O)=N/O conformer 2, 3.1 kJ/mol
C 0.4790 2.4114 -0.9025
C 0.5760 1.1273 -0.1238
O 1.3615 0.9698 0.7789
C -0.3740 0.0196 -0.5608
C -0.4199 -1.1022 0.4091
O -1.0494 -0.8342 1.5597
N 0.1200 -2.2222 0.1123
O -0.0553 -3.1077 1.2078
H 1.2707 3.0876 -0.5974
H -0.4911 2.8742 -0.7187
H 0.5456 2.2128 -1.9722
H -1.3739 0.4343 -0.6991
H -0.0364 -0.3586 -1.5260
H -0.9600 -1.6182 2.1182
H 0.4071 -3.8937 0.9146

15
CC(=O)C/C(O)=N/O conformer 3, 5.4 kJ/mol
C 1.6931 0.8514 -0.7683
C 1.5308 -0.2702 0.2225
O 2.3362 -1.1673 0.3143
C 0.3327 -0.2220 1.1572
C -0.9920 -0.2490 0.4743
O -2.0304 0.0491 1.2682
N -1.0897 -0.5627 -0.7607
O -2.4597 -0.5327 -1.1286
H 1.0890 0.6243 -1.6448
H 2.7369 0.9267 -1.0577
H 1.3402 1.7974 -0.3605
H 0.3826 0.6966 1.7464
H 0.3983 -1.0645 1.8439
H -2.8302 -0.0469 0.7332
H -2.4378 -0.8302 -2.0393

15
CC(=O)C/C(O)=N/O conformer 4, 12.5 kJ/mol
C 2.3812 -0.2591 0.5254
C 1.0107 -0.7493 0.1727
O 0.5997 -1.8373 0.5298
C 0.1463 0.1572 -0.6829
C -1.2918 0.1750 -0.2553
O -1.9081 -0.9870 -0.0074
N -1.8653 1.3133 -0.1964
O -3.2128 1.1753 0.1752
H 2.9423 -1.0368 1.0325
H 2.2858 0.6154 1.1703
H 2.9032 0.0639 -0.3755
H 0.5225 1.1760 -0.7002
H 0.2087 -0.2424 -1.7006
H -1.2145 -1.6519 0.1403
H -3.5077 2.0877 0.1722

C#CN1CCCCC[C@H]2S[C@@H]21:

conformer,shape,energy above the lowest (kJ/mol)
1,differs in other angles,0.0
2,differs in other angles,9.5
3,differs in other angles,15.7
4,differs in other angles,26.7

N[C@]1(Cl)c2coc(/C=N/c3nc(S)no3)c2C[C@H]1[C@H](O)CO:

conformer,shape,energy above the lowest (kJ/mol)
1,H23-N1-C2-Cl3 49°; O6-C7-C8-N9 180°; C8-N9-C10-N11 -3°; N11-C12-S13-H27 0°; C17-C18-C19-O20 -70°; hydrogen bond N1-H···O22 2.11 Å,0.0
2,H23-N1-C2-Cl3 60°; O6-C7-C8-N9 -178°; C8-N9-C10-N11 -165°; N11-C12-S13-H27 -1°; C17-C18-C19-O20 39°,7.1
3,H23-N1-C2-Cl3 62°; O6-C7-C8-N9 179°; C8-N9-C10-N11 -2°; N11-C12-S13-H27 -2°; C17-C18-C19-O20 -60°; hydrogen bond O20-H···O22 2.21 Å,7.7
4,H23-N1-C2-Cl3 62°; O6-C7-C8-N9 179°; C8-N9-C10-N11 -7°; N11-C12-S13-H27 2°; C17-C18-C19-O20 -59°; hydrogen bond O20-H···O22 2.18 Å,8.6
5,H23-N1-C2-Cl3 63°; O6-C7-C8-N9 1°; C8-N9-C10-N11 5°; N11-C12-S13-H27 180°; C17-C18-C19-O20 -59°; hydrogen bond O20-H···O22 2.20 Å,9.6

N[C@]1(Cl)c2coc(/C=N/c3nc(S)no3)c2C[C@@H]1[C@H](O)CO:

conformer,shape,energy above the lowest (kJ/mol)
1,H23-N1-C2-Cl3 -56°; O6-C7-C8-N9 -180°; C8-N9-C10-N11 0°; N11-C12-S13-H27 1°; C17-C18-C19-O20 -169°; hydrogen bond N1-H···O20 2.22 Å,0.0
2,H23-N1-C2-Cl3 66°; O6-C7-C8-N9 178°; C8-N9-C10-N11 -12°; N11-C12-S13-H27 -1°; C17-C18-C19-O20 -168°; hydrogen bond N1-H···O20 2.18 Å,3.8
3,H23-N1-C2-Cl3 73°; O6-C7-C8-N9 179°; C8-N9-C10-N11 -3°; N11-C12-S13-H27 0°; C17-C18-C19-O20 -56°; hydrogen bond N1-H···O22 2.01 Å; hydrogen bond O20-H···N1 2.06 Å,4.3
4,H23-N1-C2-Cl3 67°; O6-C7-C8-N9 179°; C8-N9-C10-N11 169°; N11-C12-S13-H27 0°; C17-C18-C19-O20 -167°; hydrogen bond N1-H···O20 2.27 Å; hydrogen bond O22-H···O20 2.28 Å,6.8
5,H23-N1-C2-Cl3 -60°; O6-C7-C8-N9 -179°; C8-N9-C10-N11 -7°; N11-C12-S13-H27 179°; C17-C18-C19-O20 66°; hydrogen bond O20-H···O22 2.13 Å,11.5

N[C@]1(Cl)c2coc(/C=N/c3nc(S)no3)c2C[C@@H]1[C@@H](O)CO:

conformer,shape,energy above the lowest (kJ/mol)
1,H23-N1-C2-Cl3 -44°; O6-C7-C8-N9 -179°; C8-N9-C10-N11 7°; N11-C12-S13-H27 180°; C17-C18-C19-O20 -46°; hydrogen bond O20-H···N1 2.09 Å,0.0
2,H23-N1-C2-Cl3 -45°; O6-C7-C8-N9 -179°; C8-N9-C10-N11 6°; N11-C12-S13-H27 -180°; C17-C18-C19-O20 -50°; hydrogen bond O20-H···N1 2.05 Å,5.5
3,H23-N1-C2-Cl3 -57°; O6-C7-C8-N9 -179°; C8-N9-C10-N11 -2°; N11-C12-S13-H27 0°; C17-C18-C19-O20 54°; hydrogen bond O20-H···O22 2.21 Å,8.8
4,H23-N1-C2-Cl3 60°; O6-C7-C8-N9 -178°; C8-N9-C10-N11 10°; N11-C12-S13-H27 1°; C17-C18-C19-O20 -63°; hydrogen bond N1-H···O20 2.23 Å; hydrogen bond O22-H···O20 2.29 Å,10.9
5,H23-N1-C2-Cl3 -75°; O6-C7-C8-N9 -179°; C8-N9-C10-N11 2°; N11-C12-S13-H27 -2°; C17-C18-C19-O20 172°; hydrogen bond N1-H···O20 2.29 Å,13.8